# Enthalpies of homolysis, computed (isolated molecules, 298.15 K, ±3 kJ/mol)

## NC(=O)c1ccc2ccc(Br)cc2n1

bond: radicals formed | enthalpy of homolysis (kJ/mol)
C-N: [NH2] (amino radical) + O=[C]c1ccc2ccc(Br)cc2n1 | 439.9
C-C: N[C]=O + Brc1ccc2cc[c]nc2c1 | 414.1
C-Br: NC(=O)c1ccc2cc[c]cc2n1 + [Br] (bromine atom) | 342.5
N-H: [NH]C(=O)c1ccc2ccc(Br)cc2n1 + [H] (hydrogen atom) | 486.9
C-H: NC(=O)c1[c]cc2ccc(Br)cc2n1 + [H] (hydrogen atom) | 485.1
C-H: NC(=O)c1c[c]c2ccc(Br)cc2n1 + [H] (hydrogen atom) | 472.1
C-H: NC(=O)c1ccc2[c]cc(Br)cc2n1 + [H] (hydrogen atom) | 474.0
C-H: NC(=O)c1ccc2c[c]c(Br)cc2n1 + [H] (hydrogen atom) | 479.0
C-H: NC(=O)c1ccc2ccc(Br)[c]c2n1 + [H] (hydrogen atom) | 485.5

## NC(=O)c1ccc2ccc(Br)nc2c1

C-N: [NH2] (amino radical) + O=[C]c1ccc2ccc(Br)nc2c1 | 413.7
C-C: N[C]=O + Brc1ccc2cc[c]cc2n1 | 421.6
C-Br: NC(=O)c1ccc2cc[c]nc2c1 + [Br] (bromine atom) | 322.9
N-H: [NH]C(=O)c1ccc2ccc(Br)nc2c1 + [H] (hydrogen atom) | 465.0
C-H: NC(=O)c1[c]cc2ccc(Br)nc2c1 + [H] (hydrogen atom) | 471.1
C-H: NC(=O)c1c[c]c2ccc(Br)nc2c1 + [H] (hydrogen atom) | 473.8
C-H: NC(=O)c1ccc2[c]cc(Br)nc2c1 + [H] (hydrogen atom) | 472.9
C-H: NC(=O)c1ccc2c[c]c(Br)nc2c1 + [H] (hydrogen atom) | 479.4
C-H: NC(=O)c1[c]c2nc(Br)ccc2cc1 + [H] (hydrogen atom) | 474.1

## NC(=O)c1ccc2ccc(C(=O)O)cc2n1

C-N: [NH2] (amino radical) + O=[C]c1ccc2ccc(C(=O)O)cc2n1 | 440.1
C-C: N[C]=O + O=C(O)c1ccc2cc[c]nc2c1 | 414.4
C-C: NC(=O)c1ccc2cc[c]cc2n1 + O=[C]O | 445.9
C-O: NC(=O)c1ccc2ccc([C]=O)cc2n1 + [OH] (hydroxyl radical) | 459.1
N-H: [NH]C(=O)c1ccc2ccc(C(=O)O)cc2n1 + [H] (hydrogen atom) | 487.0
C-H: NC(=O)c1[c]cc2ccc(C(=O)O)cc2n1 + [H] (hydrogen atom) | 484.6
C-H: NC(=O)c1c[c]c2ccc(C(=O)O)cc2n1 + [H] (hydrogen atom) | 472.3
C-H: NC(=O)c1ccc2[c]cc(C(=O)O)cc2n1 + [H] (hydrogen atom) | 474.8
C-H: NC(=O)c1ccc2c[c]c(C(=O)O)cc2n1 + [H] (hydrogen atom) | 479.8
O-H: NC(=O)c1ccc2ccc(C([O])=O)cc2n1 + [H] (hydrogen atom) | 460.5
C-H: NC(=O)c1ccc2ccc(C(=O)O)[c]c2n1 + [H] (hydrogen atom) | 485.1

## NC(=O)c1ccc2ccc(C(F)(F)F)cc2n1

C-N: [NH2] (amino radical) + O=[C]c1ccc2ccc(C(F)(F)F)cc2n1 | 440.6
C-C: N[C]=O + FC(F)(F)c1ccc2cc[c]nc2c1 | 414.4
C-C: NC(=O)c1ccc2cc[c]cc2n1 + F[C](F)F | 460.8
C-F: NC(=O)c1ccc2ccc([C](F)F)cc2n1 + [F] (fluorine atom) | 493.2
N-H: [NH]C(=O)c1ccc2ccc(C(F)(F)F)cc2n1 + [H] (hydrogen atom) | 487.7
C-H: NC(=O)c1[c]cc2ccc(C(F)(F)F)cc2n1 + [H] (hydrogen atom) | 485.1
C-H: NC(=O)c1c[c]c2ccc(C(F)(F)F)cc2n1 + [H] (hydrogen atom) | 472.6
C-H: NC(=O)c1ccc2[c]cc(C(F)(F)F)cc2n1 + [H] (hydrogen atom) | 475.7
C-H: NC(=O)c1ccc2c[c]c(C(F)(F)F)cc2n1 + [H] (hydrogen atom) | 479.6
C-H: NC(=O)c1ccc2ccc(C(F)(F)F)[c]c2n1 + [H] (hydrogen atom) | 487.0

## NC(=O)c1ccc2ccc(C3CC3)nc2c1

C-N: [NH2] (amino radical) + O=[C]c1ccc2ccc(C3CC3)nc2c1 | 411.1
C-C: N[C]=O + [c]1ccc2ccc(C3CC3)nc2c1 | 421.8
C-C: NC(=O)c1ccc2cc[c]nc2c1 + [CH]1CC1 | 462.1
N-H: [NH]C(=O)c1ccc2ccc(C3CC3)nc2c1 + [H] (hydrogen atom) | 463.3
C-H: NC(=O)c1[c]cc2ccc(C3CC3)nc2c1 + [H] (hydrogen atom) | 469.4
C-H: NC(=O)c1c[c]c2ccc(C3CC3)nc2c1 + [H] (hydrogen atom) | 472.2
C-H: NC(=O)c1ccc2[c]cc(C3CC3)nc2c1 + [H] (hydrogen atom) | 470.7
C-H: NC(=O)c1ccc2c[c]c(C3CC3)nc2c1 + [H] (hydrogen atom) | 473.0
C-H: NC(=O)c1ccc2ccc([C]3CC3)nc2c1 + [H] (hydrogen atom) | 421.5
C-H: NC(=O)c1ccc2ccc(C3[CH]C3)nc2c1 + [H] (hydrogen atom) | 455.9
C-H: NC(=O)c1[c]c2nc(C3CC3)ccc2cc1 + [H] (hydrogen atom) | 472.1

## NC(=O)c1ccc2ccc(C=O)nc2c1

C-N: [NH2] (amino radical) + O=[C]c1ccc2ccc(C=O)nc2c1 | 413.5
C-C: N[C]=O + O=Cc1ccc2cc[c]cc2n1 | 421.4
C-C: NC(=O)c1ccc2cc[c]nc2c1 + [CH]=O (formyl radical) | 389.7
N-H: [NH]C(=O)c1ccc2ccc(C=O)nc2c1 + [H] (hydrogen atom) | 464.6
C-H: NC(=O)c1[c]cc2ccc(C=O)nc2c1 + [H] (hydrogen atom) | 470.1
C-H: NC(=O)c1c[c]c2ccc(C=O)nc2c1 + [H] (hydrogen atom) | 473.9
C-H: NC(=O)c1ccc2[c]cc(C=O)nc2c1 + [H] (hydrogen atom) | 472.1
C-H: NC(=O)c1ccc2c[c]c(C=O)nc2c1 + [H] (hydrogen atom) | 483.1
C-H: NC(=O)c1ccc2ccc([C]=O)nc2c1 + [H] (hydrogen atom) | 391.2
C-H: NC(=O)c1[c]c2nc(C=O)ccc2cc1 + [H] (hydrogen atom) | 473.5